Conformers (calculated, isolated molecules, atoms numbered as in the SMILES, hydrogens last, ±0.4 kJ/mol)

C#C[C@@H](C=C)O/C=C/CC#N:

conformer: shape | relative energy (kJ/mol)
1: C2-C3-C4-C5 -5°; C2-C3-O6-C7 72°; C3-O6-C7-C8 -4°; C7-C8-C9-C10 -1° | 0.0
2: C2-C3-C4-C5 -116°; C2-C3-O6-C7 72°; C3-O6-C7-C8 -2°; C7-C8-C9-C10 1° | 1.2
3: C2-C3-C4-C5 -1°; C2-C3-O6-C7 -61°; C3-O6-C7-C8 178°; C7-C8-C9-C10 0° | 1.4
4: C2-C3-C4-C5 126°; C2-C3-O6-C7 72°; C3-O6-C7-C8 -3°; C7-C8-C9-C10 0° | 1.5
5: C2-C3-C4-C5 127°; C2-C3-O6-C7 71°; C3-O6-C7-C8 -2°; C7-C8-C9-C10 120° | 2.7

C#C[C@@H](C=C)O/C=C\CC#N:

1: C2-C3-C4-C5 -2°; C2-C3-O6-C7 -62°; C3-O6-C7-C8 -168°; C7-C8-C9-C10 123° | 0.0
2: C2-C3-C4-C5 -2°; C2-C3-O6-C7 -63°; C3-O6-C7-C8 -173°; C7-C8-C9-C10 119° | 0.1
3: C2-C3-C4-C5 -3°; C2-C3-O6-C7 -63°; C3-O6-C7-C8 -179°; C7-C8-C9-C10 120° | 0.1
4: C2-C3-C4-C5 -5°; C2-C3-O6-C7 67°; C3-O6-C7-C8 177°; C7-C8-C9-C10 -123° | 1.5
5: C2-C3-C4-C5 -5°; C2-C3-O6-C7 68°; C3-O6-C7-C8 -155°; C7-C8-C9-C10 129° | 1.8

C#C[C@@H](C=C)O/C=C/CCO:

1: C2-C3-C4-C5 -6°; C2-C3-O6-C7 70°; C3-O6-C7-C8 1°; C7-C8-C9-C10 110°; C8-C9-C10-O11 -61° | 0.0
2: C2-C3-C4-C5 126°; C2-C3-O6-C7 67°; C3-O6-C7-C8 3°; C7-C8-C9-C10 103°; C8-C9-C10-O11 55° | 6.3
3: C2-C3-C4-C5 -6°; C2-C3-O6-C7 73°; C3-O6-C7-C8 -2°; C7-C8-C9-C10 115°; C8-C9-C10-O11 176° | 8.1
4: C2-C3-C4-C5 -118°; C2-C3-O6-C7 64°; C3-O6-C7-C8 179°; C7-C8-C9-C10 108°; C8-C9-C10-O11 -62° | 8.2
5: C2-C3-C4-C5 -5°; C2-C3-O6-C7 74°; C3-O6-C7-C8 -5°; C7-C8-C9-C10 -113°; C8-C9-C10-O11 -175° | 8.5

C#C[C@@H](C=C)O/C=C/CF:

1: C2-C3-C4-C5 -4°; C2-C3-O6-C7 72°; C3-O6-C7-C8 -2°; C7-C8-C9-F10 112° | 0.0
2: C2-C3-C4-C5 -118°; C2-C3-O6-C7 73°; C3-O6-C7-C8 -4°; C7-C8-C9-F10 -112° | 0.5
3: C2-C3-C4-C5 -4°; C2-C3-O6-C7 -62°; C3-O6-C7-C8 -178°; C7-C8-C9-F10 -112° | 3.3
4: C2-C3-C4-C5 -114°; C2-C3-O6-C7 161°; C3-O6-C7-C8 -1°; C7-C8-C9-F10 -113° | 4.9
5: C2-C3-C4-C5 -5°; C2-C3-O6-C7 73°; C3-O6-C7-C8 -4°; C7-C8-C9-F10 0° | 6.1